Reaction enthalpies from bond strengths, calculated (gas phase, 298.15 K, bond dissociation enthalpies in kcal/mol, ±0.6 kcal/mol)

O=C(O)C(Nc1ccncc1)C1CO1 + N -> NC1CO1 + O=C(O)CNc1ccncc1: ΔH 5.3 kcal/mol
  broken: C-C in O=C(O)C(Nc1ccncc1)C1CO1 75.6, N-H in N 107.2
  formed: C-N in NC1CO1 97.5, C-H in O=C(O)CNc1ccncc1 80.0